# Computed reaction enthalpies from bond strengths (gas phase, 298.15 K, bond dissociation enthalpies in kJ/mol, machine-learned potential, ±2 kJ/mol)

O=CCOC(F)(F)F + Br -> O=CBr + COC(F)(F)F: ΔH -2.6 kJ/mol
  broken: C-C in O=CCOC(F)(F)F 337.5, Br-H in Br 364.7
  formed: C-Br in O=CBr 283.1, C-H in COC(F)(F)F 421.7

CP(C)(=O)c1cccc(Br)c1 + [H][H] -> CP(C)(=O)c1ccccc1 + Br: ΔH -58.0 kJ/mol
  broken: C-Br in CP(C)(=O)c1cccc(Br)c1 342.8, H-H in [H][H] 435.4
  formed: C-H in CP(C)(=O)c1ccccc1 471.5, Br-H in Br 364.7

CC=NCC(=O)O + BrBr -> O=C(O)CBr + CC=NBr: ΔH 44.8 kJ/mol
  broken: C-N in CC=NCC(=O)O 293.6, Br-Br in BrBr 192.5
  formed: C-Br in O=C(O)CBr 259.6, N-Br in CC=NBr 181.7